Calculated bonds broken and formed (gas phase, 298.15 K, bond dissociation enthalpies in kcal/mol, from a machine-learned potential, ±0.6 kcal/mol)

C=C(C=COC)OC(F)(F)F + hydrogen fluoride (F) -> COC=CF + C=COC(F)(F)F: ΔH 23.0 kcal/mol
  broken: C-C in C=C(C=COC)OC(F)(F)F 118.4, F-H in hydrogen fluoride (F) 136.3
  formed: C-F in COC=CF 119.5, C-H in C=COC(F)(F)F 112.2

C=C(C=CP(C)C)C(F)(F)F + chloromethane (CCl) -> CP(C)C + C=C(C=CCl)C(F)(F)F: ΔH -0.1 kcal/mol
  broken: P-C in C=C(C=CP(C)C)C(F)(F)F 85.9, C-Cl in chloromethane (CCl) 83.6
  formed: P-C in CP(C)C 74.2, C-Cl in C=C(C=CCl)C(F)(F)F 95.4

C=C(C=CSC)CF + chloromethane (CCl) -> C=C(C)CF + CSC=CCl: ΔH 2.3 kcal/mol
  broken: C-C in C=C(C=CSC)CF 115.4, C-Cl in chloromethane (CCl) 83.6
  formed: C-C in C=C(C)CF 101.2, C-Cl in CSC=CCl 95.5

C=C(C=CSC)c1ccc(N)cc1 + hydrogen ([H][H]) -> C=CC(=C)c1ccc(N)cc1 + methanethiol (CS): ΔH -6.6 kcal/mol
  broken: C-S in C=C(C=CSC)c1ccc(N)cc1 86.5, H-H in hydrogen ([H][H]) 104.1
  formed: C-H in C=CC(=C)c1ccc(N)cc1 111.1, S-H in methanethiol (CS) 86.1